## Bond dissociation enthalpy by substituent, computed (isolated molecules, 298.15 K, ±2 kJ/mol)

| substituent | molecule | product | bond dissociation enthalpy (kJ/mol) |
| --- | --- | --- | --- |
| trifluoromethyl | O=CCC(CC(=O)O)C(F)(F)F | O=CC[CH]C(F)(F)F + [CH2]C(=O)O | 359.3 |
| tert-butyl | CC(C)(C)C(CC=O)CC(=O)O | CC(C)(C)[CH]CC=O + [CH2]C(=O)O | 346.0 |
| 2-oxopropyl | CC(=O)CC(CC=O)CC(=O)O | CC(=O)C[CH]CC=O + [CH2]C(=O)O | 356.3 |
| cyclopropyl | O=CCC(CC(=O)O)C1CC1 | O=CC[CH]C1CC1 + [CH2]C(=O)O | 349.8 |
| H | O=CCCCC(=O)O | [CH2]CC=O + [CH2]C(=O)O | 362.7 |
| carboxymethyl | O=CCC(CC(=O)O)CC(=O)O | O=CC[CH]CC(=O)O + [CH2]C(=O)O | 351.5 |

| substituent | molecule | product | bond dissociation enthalpy (kJ/mol) |
| --- | --- | --- | --- |
| carboxy | CC(CC(=O)O)CC1CC1 | [CH2]C(CC(=O)O)CC1CC1 + [H] | 426.1 |
| acetamido | CC(=O)NCC(C)CC1CC1 | [CH2]C(CNC(C)=O)CC1CC1 + [H] | 421.3 |
| ethyl | CCCC(C)CC1CC1 | [CH2]C(CCC)CC1CC1 + [H] | 423.9 |
| benzyl | CC(CCc1ccccc1)CC1CC1 | [CH2]C(CCc1ccccc1)CC1CC1 + [H] | 425.1 |
| nitro | CC(CC1CC1)C[N+](=O)[O-] | [CH2]C(CC1CC1)C[N+](=O)[O-] + [H] | 427.2 |
| isopropyl | CC(C)CC(C)CC1CC1 | [CH2]C(CC(C)C)CC1CC1 + [H] | 424.3 |
| H | CC(C)CC1CC1 | [CH2]C(C)CC1CC1 + [H] | 426.0 |
| methoxycarbonyl | COC(=O)CC(C)CC1CC1 | [CH2]C(CC(=O)OC)CC1CC1 + [H] | 426.8 |
| tert-butyl | CC(CC1CC1)CC(C)(C)C | [CH2]C(CC1CC1)CC(C)(C)C + [H] | 423.6 |
| methylthio | CSCC(C)CC1CC1 | [CH2]C(CSC)CC1CC1 + [H] | 424.7 |
| cyclopropyl | CC(CC1CC1)CC1CC1 | [CH2]C(CC1CC1)CC1CC1 + [H] | 424.2 |
| ethynyl | C#CCC(C)CC1CC1 | C#CCC([CH2])CC1CC1 + [H] | 427.4 |

| substituent | molecule | product | bond dissociation enthalpy (kJ/mol) |
| --- | --- | --- | --- |
| nitrooxy | O=[N+]([O-])Oc1ccc(Cl)cc1 | O=[N+]([O-])Oc1c[c]c(Cl)cc1 + [H] | 481.1 |
| tert-butyl | CC(C)(C)c1ccc(Cl)cc1 | CC(C)(C)c1c[c]c(Cl)cc1 + [H] | 477.4 |
| phosphonooxy | O=P(O)(O)Oc1ccc(Cl)cc1 | O=P(O)(O)Oc1c[c]c(Cl)cc1 + [H] | 479.8 |
| carboxymethyl | O=C(O)Cc1ccc(Cl)cc1 | O=C(O)Cc1c[c]c(Cl)cc1 + [H] | 479.3 |
| mercapto | Sc1ccc(Cl)cc1 | Sc1c[c]c(Cl)cc1 + [H] | 478.7 |
| methoxy | COc1ccc(Cl)cc1 | COc1c[c]c(Cl)cc1 + [H] | 477.7 |
| methyl | Cc1ccc(Cl)cc1 | Cc1c[c]c(Cl)cc1 + [H] | 478.1 |
| formyl | O=Cc1ccc(Cl)cc1 | O=Cc1c[c]c(Cl)cc1 + [H] | 479.6 |
| azido | [N-]=[N+]=Nc1ccc(Cl)cc1 | [N-]=[N+]=Nc1c[c]c(Cl)cc1 + [H] | 480.1 |
| oxiranyl | (4-chlorophenyl)oxirane (Clc1ccc(C2CO2)cc1) | Clc1[c]cc(C2CO2)cc1 + [H] | 478.8 |
| cyanomethyl | N#CCc1ccc(Cl)cc1 | N#CCc1c[c]c(Cl)cc1 + [H] | 480.3 |
| chloromethyl | ClCc1ccc(Cl)cc1 | ClCc1c[c]c(Cl)cc1 + [H] | 479.7 |